Isomers (calculated, isolated molecules, 298.15 K)

**C11H18OS (±1 kJ/mol)**

isomer	ΔH relative to the lowest isomer listed (kJ/mol)
C=C[C@H](S/C=C/COC)C1CCC1	2
C=C[C@H](S/C=C\COC)C1CCC1	0

**C13H13NO2 (±1.1 kJ/mol)**

isomer	ΔH relative to the lowest isomer listed (kJ/mol)
CC#C/C=N/C(=O)Cc1ccc(OC)cc1	7
CC#C/C=N\C(=O)Cc1ccc(OC)cc1	0

**C10H18 (±0.8 kJ/mol)**

isomer	ΔH relative to the lowest isomer listed (kJ/mol)
C[C@H]1CC[C@H](C2CCC2)C1	0
C[C@H]1CC[C@@H](C2CCC2)C1	0

**C5H10O2S (±0.8 kJ/mol)**

isomer	ΔH relative to the lowest isomer listed (kJ/mol)
CC/C(O)=C\[S@](C)=O	31
CC/C(O)=C/[S@](C)=O	0

**C16H25FN2O4 (±1.4 kJ/mol)**

isomer	ΔH relative to the lowest isomer listed (kJ/mol)
C[C@]1(F)OCC[C@]2(CC(=O)N3CC[C@H](C(=O)O)C3)CNCC[C@@H]21	15
C[C@]1(F)OCC[C@@]2(CC(=O)N3CC[C@@H](C(=O)O)C3)CNCC[C@H]21	13
C[C@]1(F)OCC[C@@]2(CC(=O)N3CC[C@H](C(=O)O)C3)CNCC[C@@H]21	9
C[C@]1(F)OCC[C@]2(CC(=O)N3CC[C@@H](C(=O)O)C3)CNCC[C@H]21	0

**C6H4F2N2 (±1.9 kJ/mol)**

isomer	ΔH relative to the lowest isomer listed (kJ/mol)
C#Cc1cc(C(F)F)[nH]n1	56
C#Cc1nc[nH]c1C(F)F	0